Computed conformers (isolated molecules, atoms numbered as in the SMILES, hydrogens last, ±0.4 kJ/mol):

**C#C[C@@](O)(C#N)Cc1cccs1**

conformer,shape,relative energy (kJ/mol)
1,C2-C3-O4-H14 -173°; C2-C3-C7-C8 178°; C3-C7-C8-C9 87°,0.00
2,C2-C3-O4-H14 51°; C2-C3-C7-C8 -61°; C3-C7-C8-C9 -83°,0.71
3,C2-C3-O4-H14 -67°; C2-C3-C7-C8 68°; C3-C7-C8-C9 87°,1.60
4,C2-C3-O4-H14 53°; C2-C3-C7-C8 -178°; C3-C7-C8-C9 90°,3.10

**[SiH3]CO[SiH2]S**

conformer,shape,relative energy (kJ/mol)
1,Si1-C2-O3-Si4 171°; C2-O3-Si4-S5 -60°; O3-Si4-S5-H13 -68°,0.00
2,Si1-C2-O3-Si4 107°; C2-O3-Si4-S5 61°; O3-Si4-S5-H13 67°,2.45
3,Si1-C2-O3-Si4 177°; C2-O3-Si4-S5 60°; O3-Si4-S5-H13 -93°,2.48
4,Si1-C2-O3-Si4 174°; C2-O3-Si4-S5 -60°; O3-Si4-S5-H13 92°,2.63
5,Si1-C2-O3-Si4 -76°; C2-O3-Si4-S5 75°; O3-Si4-S5-H13 68°,5.77